# Calculated bond lengths and angles (isolated molecules, atoms numbered as in the SMILES, hydrogens last)

## COc1cccc(N(C)c2ccccc2)c1

{"bond": "C1-O2", "length_angstrom": 1.414}
{"bond": "O2-C3", "length_angstrom": 1.361}
{"bond": "C3:C4", "length_angstrom": 1.400}
{"bond": "C4:C5", "length_angstrom": 1.380}
{"bond": "C5:C6", "length_angstrom": 1.397}
{"bond": "C6:C7", "length_angstrom": 1.393}
{"bond": "C7-N8", "length_angstrom": 1.401}
{"bond": "N8-C9", "length_angstrom": 1.452}
{"bond": "N8-C10", "length_angstrom": 1.420}
{"bond": "C10:C11", "length_angstrom": 1.396}
{"bond": "C11:C12", "length_angstrom": 1.390}
{"bond": "C12:C13", "length_angstrom": 1.391}
{"bond": "C13:C14", "length_angstrom": 1.391}
{"bond": "C14:C15", "length_angstrom": 1.389}
{"bond": "C7:C16", "length_angstrom": 1.407}
{"bond": "C16:C3", "length_angstrom": 1.385}
{"bond": "C15:C10", "length_angstrom": 1.396}
{"bond": "C1-H17", "length_angstrom": 1.092}
{"bond": "C1-H18", "length_angstrom": 1.085}
{"bond": "C1-H19", "length_angstrom": 1.091}
{"bond": "C4-H20", "length_angstrom": 1.080}
{"bond": "C5-H21", "length_angstrom": 1.081}
{"bond": "C6-H22", "length_angstrom": 1.078}
{"bond": "C9-H23", "length_angstrom": 1.086}
{"bond": "C9-H24", "length_angstrom": 1.096}
{"bond": "C9-H25", "length_angstrom": 1.088}
{"bond": "C11-H26", "length_angstrom": 1.081}
{"bond": "C12-H27", "length_angstrom": 1.081}
{"bond": "C13-H28", "length_angstrom": 1.080}
{"bond": "C14-H29", "length_angstrom": 1.081}
{"bond": "C15-H30", "length_angstrom": 1.082}
{"bond": "C16-H31", "length_angstrom": 1.079}

{"angle": "C1-O2-C3", "value_degrees": 116.9}
{"angle": "O2-C3-C4", "value_degrees": 115.6}
{"angle": "O2-C3-C16", "value_degrees": 123.7}
{"angle": "C4-C3-C16", "value_degrees": 120.7}
{"angle": "C3-C4-C5", "value_degrees": 118.8}
{"angle": "C4-C5-C6", "value_degrees": 121.5}
{"angle": "C5-C6-C7", "value_degrees": 119.6}
{"angle": "C6-C7-N8", "value_degrees": 122.0}
{"angle": "C6-C7-C16", "value_degrees": 119.3}
{"angle": "N8-C7-C16", "value_degrees": 118.6}
{"angle": "C7-N8-C9", "value_degrees": 117.6}
{"angle": "C7-N8-C10", "value_degrees": 119.1}
{"angle": "C9-N8-C10", "value_degrees": 115.2}
{"angle": "N8-C10-C11", "value_degrees": 121.8}

## COc1cccc(/N=C/[C@@H]2C[C@]34CCCC[C@H]3CC[C@@H]4CN2)c1

{"bond": "C1-O2", "length_angstrom": 1.414}
{"bond": "O2-C3", "length_angstrom": 1.359}
{"bond": "C3:C4", "length_angstrom": 1.398}
{"bond": "C4:C5", "length_angstrom": 1.383}
{"bond": "C5:C6", "length_angstrom": 1.394}
{"bond": "C6:C7", "length_angstrom": 1.390}
{"bond": "C7-N8", "length_angstrom": 1.412}
{"bond": "N8=C9", "length_angstrom": 1.271}
{"bond": "C9-C10", "length_angstrom": 1.496}
{"bond": "C10-C11", "length_angstrom": 1.526}
{"bond": "C11-C12", "length_angstrom": 1.540}
{"bond": "C12-C13", "length_angstrom": 1.534}
{"bond": "C13-C14", "length_angstrom": 1.525}
{"bond": "C14-C15", "length_angstrom": 1.522}
{"bond": "C15-C16", "length_angstrom": 1.521}
{"bond": "C16-C17", "length_angstrom": 1.530}
{"bond": "C17-C18", "length_angstrom": 1.537}
{"bond": "C18-C19", "length_angstrom": 1.547}
{"bond": "C19-C20", "length_angstrom": 1.541}
{"bond": "C20-C21", "length_angstrom": 1.524}
{"bond": "C21-N22", "length_angstrom": 1.452}
{"bond": "C7:C23", "length_angstrom": 1.399}
{"bond": "C23:C3", "length_angstrom": 1.389}
{"bond": "N22-C10", "length_angstrom": 1.445}
{"bond": "C17-C12", "length_angstrom": 1.542}
{"bond": "C20-C12", "length_angstrom": 1.545}
{"bond": "C1-H24", "length_angstrom": 1.085}
{"bond": "C1-H25", "length_angstrom": 1.091}
{"bond": "C1-H26", "length_angstrom": 1.091}
{"bond": "C4-H27", "length_angstrom": 1.080}
{"bond": "C5-H28", "length_angstrom": 1.081}
{"bond": "C6-H29", "length_angstrom": 1.081}
{"bond": "C9-H30", "length_angstrom": 1.095}
{"bond": "C10-H31", "length_angstrom": 1.107}
{"bond": "C11-H32", "length_angstrom": 1.092}
{"bond": "C11-H33", "length_angstrom": 1.094}
{"bond": "C13-H34", "length_angstrom": 1.092}
{"bond": "C13-H35", "length_angstrom": 1.095}
{"bond": "C14-H36", "length_angstrom": 1.091}
{"bond": "C14-H37", "length_angstrom": 1.093}
{"bond": "C15-H38", "length_angstrom": 1.095}
{"bond": "C15-H39", "length_angstrom": 1.091}
{"bond": "C16-H40", "length_angstrom": 1.095}
{"bond": "C16-H41", "length_angstrom": 1.092}
{"bond": "C17-H42", "length_angstrom": 1.095}
{"bond": "C18-H43", "length_angstrom": 1.089}
{"bond": "C18-H44", "length_angstrom": 1.090}
{"bond": "C19-H45", "length_angstrom": 1.089}
{"bond": "C19-H46", "length_angstrom": 1.090}
{"bond": "C20-H47", "length_angstrom": 1.092}
{"bond": "C21-H48", "length_angstrom": 1.091}
{"bond": "C21-H49", "length_angstrom": 1.102}
{"bond": "N22-H50", "length_angstrom": 1.010}
{"bond": "C23-H51", "length_angstrom": 1.079}

{"angle": "C1-O2-C3", "value_degrees": 116.9}
{"angle": "O2-C3-C4", "value_degrees": 115.7}
{"angle": "O2-C3-C23", "value_degrees": 124.0}
{"angle": "C4-C3-C23", "value_degrees": 120.3}
{"angle": "C3-C4-C5", "value_degrees": 119.6}
{"angle": "C4-C5-C6", "value_degrees": 120.9}
{"angle": "C5-C6-C7", "value_degrees": 119.2}
{"angle": "C6-C7-N8", "value_degrees": 122.3}
{"angle": "C6-C7-C23", "value_degrees": 120.5}
{"angle": "N8-C7-C23", "value_degrees": 117.2}
{"angle": "C7-N8-C9", "value_degrees": 118.0}
{"angle": "N8-C9-C10", "value_degrees": 121.6}
{"angle": "C9-C10-C11", "value_degrees": 111.4}
{"angle": "C9-C10-N22", "value_degrees": 111.3}

## COc1cccc(/N=C\c2noc(B(O)O)n2)c1

{"bond": "C1-O2", "length_angstrom": 1.414}
{"bond": "O2-C3", "length_angstrom": 1.359}
{"bond": "C3:C4", "length_angstrom": 1.397}
{"bond": "C4:C5", "length_angstrom": 1.384}
{"bond": "C5:C6", "length_angstrom": 1.393}
{"bond": "C6:C7", "length_angstrom": 1.387}
{"bond": "C7-N8", "length_angstrom": 1.416}
{"bond": "N8=C9", "length_angstrom": 1.271}
{"bond": "C9-C10", "length_angstrom": 1.473}
{"bond": "C10:N11", "length_angstrom": 1.311}
{"bond": "N11:O12", "length_angstrom": 1.385}
{"bond": "O12:C13", "length_angstrom": 1.342}
{"bond": "C13-B14", "length_angstrom": 1.578}
{"bond": "B14-O15", "length_angstrom": 1.350}
{"bond": "B14-O16", "length_angstrom": 1.347}
{"bond": "C13:N17", "length_angstrom": 1.300}
{"bond": "C7:C18", "length_angstrom": 1.395}
{"bond": "C18:C3", "length_angstrom": 1.390}
{"bond": "N17:C10", "length_angstrom": 1.374}
{"bond": "C1-H19", "length_angstrom": 1.091}
{"bond": "C1-H20", "length_angstrom": 1.085}
{"bond": "C1-H21", "length_angstrom": 1.091}
{"bond": "C4-H22", "length_angstrom": 1.080}
{"bond": "C5-H23", "length_angstrom": 1.081}
{"bond": "C6-H24", "length_angstrom": 1.080}
{"bond": "C9-H25", "length_angstrom": 1.085}
{"bond": "O15-H26", "length_angstrom": 0.963}
{"bond": "O16-H27", "length_angstrom": 0.960}
{"bond": "C18-H28", "length_angstrom": 1.079}

{"angle": "C1-O2-C3", "value_degrees": 117.0}
{"angle": "O2-C3-C4", "value_degrees": 115.7}
{"angle": "O2-C3-C18", "value_degrees": 123.9}
{"angle": "C4-C3-C18", "value_degrees": 120.4}
{"angle": "C3-C4-C5", "value_degrees": 119.5}
{"angle": "C4-C5-C6", "value_degrees": 121.0}
{"angle": "C5-C6-C7", "value_degrees": 118.8}
{"angle": "C6-C7-N8", "value_degrees": 120.0}
{"angle": "C6-C7-C18", "value_degrees": 121.2}
{"angle": "N8-C7-C18", "value_degrees": 118.7}
{"angle": "C7-N8-C9", "value_degrees": 120.6}
{"angle": "N8-C9-C10", "value_degrees": 128.2}
{"angle": "C9-C10-N11", "value_degrees": 118.8}
{"angle": "C9-C10-N17", "value_degrees": 127.3}

## COc1cccc(NC(=O)c2nnc(Cl)[nH]2)c1

{"bond": "C1-O2", "length_angstrom": 1.416}
{"bond": "O2-C3", "length_angstrom": 1.356}
{"bond": "C3:C4", "length_angstrom": 1.395}
{"bond": "C4:C5", "length_angstrom": 1.384}
{"bond": "C5:C6", "length_angstrom": 1.390}
{"bond": "C6:C7", "length_angstrom": 1.391}
{"bond": "C7-N8", "length_angstrom": 1.407}
{"bond": "N8-C9", "length_angstrom": 1.350}
{"bond": "C9=O10", "length_angstrom": 1.222}
{"bond": "C9-C11", "length_angstrom": 1.482}
{"bond": "C11:N12", "length_angstrom": 1.308}
{"bond": "N12:N13", "length_angstrom": 1.379}
{"bond": "N13:C14", "length_angstrom": 1.306}
{"bond": "C14-Cl15", "length_angstrom": 1.692}
{"bond": "C14:N16", "length_angstrom": 1.356}
{"bond": "C7:C17", "length_angstrom": 1.397}
{"bond": "C17:C3", "length_angstrom": 1.392}
{"bond": "N16:C11", "length_angstrom": 1.355}
{"bond": "C1-H18", "length_angstrom": 1.091}
{"bond": "C1-H19", "length_angstrom": 1.091}
{"bond": "C1-H20", "length_angstrom": 1.084}
{"bond": "C4-H21", "length_angstrom": 1.080}
{"bond": "C5-H22", "length_angstrom": 1.080}
{"bond": "C6-H23", "length_angstrom": 1.082}
{"bond": "N8-H24", "length_angstrom": 1.010}
{"bond": "N16-H25", "length_angstrom": 1.006}
{"bond": "C17-H26", "length_angstrom": 1.075}

{"angle": "C1-O2-C3", "value_degrees": 117.1}
{"angle": "O2-C3-C4", "value_degrees": 115.8}
{"angle": "O2-C3-C17", "value_degrees": 123.3}
{"angle": "C4-C3-C17", "value_degrees": 121.0}
{"angle": "C3-C4-C5", "value_degrees": 119.3}
{"angle": "C4-C5-C6", "value_degrees": 120.9}
{"angle": "C5-C6-C7", "value_degrees": 119.2}
{"angle": "C6-C7-N8", "value_degrees": 117.1}
{"angle": "C6-C7-C17", "value_degrees": 121.1}
{"angle": "N8-C7-C17", "value_degrees": 121.8}
{"angle": "C7-N8-C9", "value_degrees": 128.7}
{"angle": "N8-C9-O10", "value_degrees": 128.0}
{"angle": "N8-C9-C11", "value_degrees": 112.3}
{"angle": "O10-C9-C11", "value_degrees": 119.7}

## COc1cccc(NCC(=O)N(C(=O)O)c2nnc(O)s2)c1

{"bond": "C1-O2", "length_angstrom": 1.415}
{"bond": "O2-C3", "length_angstrom": 1.357}
{"bond": "C3:C4", "length_angstrom": 1.399}
{"bond": "C4:C5", "length_angstrom": 1.381}
{"bond": "C5:C6", "length_angstrom": 1.396}
{"bond": "C6:C7", "length_angstrom": 1.393}
{"bond": "C7-N8", "length_angstrom": 1.397}
{"bond": "N8-C9", "length_angstrom": 1.438}
{"bond": "C9-C10", "length_angstrom": 1.527}
{"bond": "C10=O11", "length_angstrom": 1.209}
{"bond": "C10-N12", "length_angstrom": 1.418}
{"bond": "N12-C13", "length_angstrom": 1.438}
{"bond": "C13=O14", "length_angstrom": 1.201}
{"bond": "C13-O15", "length_angstrom": 1.308}
{"bond": "N12-C16", "length_angstrom": 1.399}
{"bond": "C16:N17", "length_angstrom": 1.299}
{"bond": "N17:N18", "length_angstrom": 1.372}
{"bond": "N18:C19", "length_angstrom": 1.290}
{"bond": "C19-O20", "length_angstrom": 1.334}
{"bond": "C19:S21", "length_angstrom": 1.732}
{"bond": "C7:C22", "length_angstrom": 1.403}
{"bond": "C22:C3", "length_angstrom": 1.388}
{"bond": "S21:C16", "length_angstrom": 1.734}
{"bond": "C1-H23", "length_angstrom": 1.091}
{"bond": "C1-H24", "length_angstrom": 1.085}
{"bond": "C1-H25", "length_angstrom": 1.091}
{"bond": "C4-H26", "length_angstrom": 1.079}
{"bond": "C5-H27", "length_angstrom": 1.081}
{"bond": "C6-H28", "length_angstrom": 1.080}
{"bond": "N8-H29", "length_angstrom": 1.006}
{"bond": "C9-H30", "length_angstrom": 1.089}
{"bond": "C9-H31", "length_angstrom": 1.086}
{"bond": "O15-H32", "length_angstrom": 0.999}
{"bond": "O20-H33", "length_angstrom": 0.965}
{"bond": "C22-H34", "length_angstrom": 1.080}

{"angle": "C1-O2-C3", "value_degrees": 117.2}
{"angle": "O2-C3-C4", "value_degrees": 115.6}
{"angle": "O2-C3-C22", "value_degrees": 123.8}
{"angle": "C4-C3-C22", "value_degrees": 120.5}
{"angle": "C3-C4-C5", "value_degrees": 119.0}
{"angle": "C4-C5-C6", "value_degrees": 121.5}
{"angle": "C5-C6-C7", "value_degrees": 119.2}
{"angle": "C6-C7-N8", "value_degrees": 121.8}
{"angle": "C6-C7-C22", "value_degrees": 119.8}
{"angle": "N8-C7-C22", "value_degrees": 118.4}
{"angle": "C7-N8-C9", "value_degrees": 119.0}
{"angle": "N8-C9-C10", "value_degrees": 115.2}
{"angle": "C9-C10-O11", "value_degrees": 121.0}
{"angle": "C9-C10-N12", "value_degrees": 119.7}